Vibrations of CC(C)/C=C/C=C/C=C\c1ccc(C#N)cc1, C16H17N, computed (gas phase, harmonic):

Vibrational wavenumbers, cm⁻¹: 23, 24, 44, 59, 79, 105, 120, 146, 199, 214, 224, 228, 238, 267, 286, 325, 384, 400, 412, 418, 450, 490, 523, 540, 550, 566, 642, 660, 716, 757, 777, 831, 840, 858, 864, 876, 899, 932, 956, 966, 974, 980, 989, 996, 1027, 1039, 1095, 1129, 1133, 1136, 1190, 1198, 1204, 1215, 1226, 1240, 1265, 1305, 1317, 1323, 1329, 1342, 1346, 1381, 1400, 1419, 1432, 1453, 1494, 1496, 1508, 1516, 1544, 1596, 1629, 1656, 1671, 1694, 2279, 3029, 3030, 3036, 3101, 3106, 3117, 3118, 3120, 3136, 3144, 3147, 3166, 3170, 3186, 3198, 3210, 3212
Zero-point energy: 743 kJ/mol
Entropy at 298.15 K (vibrations below 60 cm^-1 counted as 60): 557.6 J/(mol K)
Rotational constants (GHz): 0.885, 0.137, 0.124